Computed vibrations (isolated molecules, harmonic)

C#CCNC(=O)NCC(=O)O, C6H8N2O3:

Vibrational wavenumbers, cm⁻¹: 27, 32, 67, 72, 129, 144, 191, 243, 291, 314, 335, 418, 470, 515, 535, 596, 636, 644, 655, 677, 769, 776, 910, 971, 1004, 1024, 1072, 1112, 1183, 1213, 1242, 1254, 1267, 1323, 1379, 1434, 1496, 1511, 1516, 1564, 1758, 1818, 2186, 3041, 3054, 3092, 3107, 3464, 3595, 3629, 3775
Zero-point energy: 90.8 kcal/mol
Entropy at 298.15 K (vibrations below 60 cm^-1 counted as 60): 456.2 J/(mol K)
Rotational constants (GHz): 3.390, 0.394, 0.357

COCOC(=N)CCC(=O)O, C6H11NO4:

Vibrational wavenumbers, cm⁻¹: 27, 43, 60, 71, 105, 133, 194, 243, 258, 301, 343, 433, 482, 524, 533, 585, 642, 656, 684, 824, 836, 892, 956, 976, 997, 1023, 1086, 1092, 1148, 1171, 1187, 1196, 1226, 1249, 1263, 1306, 1328, 1343, 1414, 1437, 1452, 1460, 1471, 1481, 1500, 1517, 1523, 1730, 1818, 3021, 3050, 3060, 3068, 3096, 3112, 3118, 3136, 3160, 3520, 3774
Zero-point energy: 113.4 kcal/mol
Entropy at 298.15 K (vibrations below 60 cm^-1 counted as 60): 458.5 J/(mol K)
Rotational constants (GHz): 2.947, 0.468, 0.464

C=C[C@@H]1C[C@@H]1COC, C7H12O:

Vibrational wavenumbers, cm⁻¹: 52, 88, 98, 159, 220, 261, 278, 370, 401, 507, 543, 681, 790, 843, 862, 932, 940, 973, 1014, 1018, 1036, 1068, 1114, 1118, 1139, 1162, 1181, 1198, 1226, 1239, 1290, 1326, 1372, 1410, 1451, 1463, 1482, 1499, 1506, 1510, 1523, 1690, 2978, 2991, 3017, 3045, 3138, 3145, 3147, 3150, 3159, 3175, 3236, 3239
Zero-point energy: 110.7 kcal/mol
Entropy at 298.15 K (vibrations below 60 cm^-1 counted as 60): 391.0 J/(mol K)
Rotational constants (GHz): 3.090, 1.366, 1.095

O=C(N[C@@H]1[C@@H]2CCCC[C@@H]2CCC[C@@H]1F)[C@@H]1CCCS1, C16H26FNOS:

Vibrational wavenumbers, cm⁻¹: 21, 36, 51, 63, 71, 105, 121, 138, 161, 188, 203, 246, 272, 286, 297, 312, 344, 358, 371, 392, 411, 430, 440, 494, 500, 517, 524, 550, 567, 645, 657, 694, 713, 756, 759, 799, 807, 833, 857, 867, 872, 894, 906, 910, 920, 934, 967, 974, 980, 991, 1004, 1034, 1047, 1053, 1058, 1066, 1074, 1095, 1110, 1118, 1131, 1141, 1141, 1156, 1160, 1200, 1207, 1214, 1230, 1256, 1265, 1268, 1275, 1284, 1291, 1294, 1304, 1311, 1330, 1339, 1345, 1356, 1361, 1370, 1374, 1379, 1386, 1390, 1392, 1396, 1398, 1416, 1417, 1431, 1487, 1489, 1490, 1495, 1497, 1498, 1503, 1509, 1510, 1512, 1565, 1728, 2985, 3002, 3009, 3013, 3018, 3024, 3028, 3031, 3042, 3052, 3053, 3058, 3061, 3068, 3070, 3070, 3074, 3079, 3079, 3085, 3090, 3100, 3106, 3125, 3130, 3560
Zero-point energy: 256.4 kcal/mol
Entropy at 298.15 K (vibrations below 60 cm^-1 counted as 60): 581.1 J/(mol K)
Rotational constants (GHz): 0.435, 0.257, 0.225